Relaxed molecules, calculated positions (Å). Atoms in the order of the SMILES, hydrogens last

| atom | x (Å) | y (Å) | z (Å) |
| --- | --- | --- | --- |
| O1 | 2.331 | 1.565 | -1.842 |
| N2 | 1.154 | 1.451 | -1.617 |
| C3 | 0.862 | 0.760 | -0.311 |
| C4 | 0.172 | 1.801 | 0.568 |
| C5 | -0.189 | 1.244 | 1.923 |
| F6 | 0.968 | 0.843 | 2.582 |
| C7 | 0.022 | -0.435 | -0.607 |
| C8 | 0.326 | -1.743 | -0.343 |
| C9 | -0.699 | -2.640 | -0.745 |
| C10 | -1.759 | -1.995 | -1.314 |
| S11 | -1.520 | -0.300 | -1.363 |
| H12 | 1.809 | 0.446 | 0.128 |
| H13 | -0.737 | 2.150 | 0.077 |
| H14 | 0.835 | 2.659 | 0.694 |
| H15 | -0.836 | 0.371 | 1.838 |
| H16 | -0.674 | 1.999 | 2.540 |
| H17 | 1.249 | -2.042 | 0.133 |
| H18 | -0.652 | -3.710 | -0.622 |
| H19 | -2.661 | -2.422 | -1.716 |

Bonds of each atom but hydrogen, with their lengths:
O1: N2 1.204
N2: O1 1.204, C3 1.506
C3: N2 1.506, C4 1.527, C7 1.490, H12 1.090
C4: C3 1.527, C5 1.509, H13 1.090, H14 1.092
C5: C4 1.509, F6 1.391, H15 1.090, H16 1.089
F6: C5 1.391
C7: C3 1.490, C8 1.369, S11 1.723
C8: C7 1.369, C9 1.420, H17 1.081
C9: C8 1.420, C10 1.365, H18 1.078
C10: C9 1.365, S11 1.712, H19 1.076
S11: C7 1.723, C10 1.712

Double bond: O1=N2
Aromatic bonds: C7:C8, C7:S11, C8:C9, C9:C10, C10:S11

SMILES: O=N[C@@H](CCF)c1cccs1

| atom | x (Å) | y (Å) | z (Å) |
| --- | --- | --- | --- |
| C1 | -0.637 | -2.478 | -2.239 |
| C2 | 0.408 | -2.085 | -1.241 |
| O3 | 1.571 | -1.895 | -1.482 |
| O4 | -0.142 | -1.955 | -0.013 |
| C5 | 0.721 | -1.520 | 1.046 |
| C6 | 0.221 | -0.208 | 1.574 |
| N7 | -0.014 | -0.208 | 2.835 |
| O8 | -0.415 | 1.036 | 3.317 |
| C9 | 0.061 | 0.925 | 0.635 |
| C10 | 1.009 | 1.146 | -0.362 |
| C11 | 0.820 | 2.201 | -1.248 |
| N12 | -0.236 | 3.015 | -1.220 |
| C13 | -1.149 | 2.782 | -0.272 |
| C14 | -1.048 | 1.769 | 0.671 |
| H15 | -0.162 | -2.722 | -3.183 |
| H16 | -1.323 | -1.643 | -2.376 |
| H17 | -1.212 | -3.322 | -1.866 |
| H18 | 1.736 | -1.438 | 0.662 |
| H19 | 0.682 | -2.261 | 1.838 |
| H20 | -0.495 | 0.869 | 4.259 |
| H21 | 1.878 | 0.513 | -0.464 |
| H22 | 1.551 | 2.395 | -2.021 |
| H23 | -2.005 | 3.445 | -0.265 |
| H24 | -1.817 | 1.642 | 1.416 |

Bonds of each atom but hydrogen, with their lengths:
C1: C2 1.497, H15 1.085, H16 1.089, H17 1.087
C2: C1 1.497, O3 1.203, O4 1.352
O3: C2 1.203
O4: C2 1.352, C5 1.434
C5: O4 1.434, C6 1.500, H18 1.088, H19 1.085
C6: C5 1.500, N7 1.283, C9 1.480
N7: C6 1.283, O8 1.393
O8: N7 1.393, H20 0.960
C9: C6 1.480, C10 1.393, C14 1.394
C10: C9 1.393, C11 1.391, H21 1.080
C11: C10 1.391, N12 1.334, H22 1.081
N12: C11 1.334, C13 1.337
C13: N12 1.337, C14 1.388, H23 1.083
C14: C9 1.394, C13 1.388, H24 1.078

Double bonds: C2=O3, C6=N7
Aromatic bonds: C9:C10, C9:C14, C10:C11, C11:N12, N12:C13, C13:C14

SMILES: CC(=O)OC/C(=N/O)c1ccncc1

| atom | x (Å) | y (Å) | z (Å) |
| --- | --- | --- | --- |
| C1 | -1.172 | -0.383 | -2.982 |
| C2 | -0.909 | -0.784 | -1.729 |
| C3 | -1.404 | -2.099 | -1.291 |
| C4 | -1.736 | -2.500 | -0.055 |
| C5 | -1.800 | -1.628 | 1.136 |
| O6 | -2.075 | -0.455 | 1.145 |
| O7 | -1.553 | -2.328 | 2.264 |
| C8 | -0.062 | 0.042 | -0.837 |
| C9 | -0.250 | 1.420 | -0.749 |
| C10 | 0.570 | 2.198 | 0.056 |
| C11 | 1.592 | 1.599 | 0.781 |
| C12 | 2.459 | 2.412 | 1.693 |
| F13 | 2.413 | 3.716 | 1.406 |
| F14 | 2.086 | 2.281 | 2.976 |
| F15 | 3.742 | 2.034 | 1.627 |
| C16 | 1.793 | 0.225 | 0.704 |
| C17 | 0.968 | -0.547 | -0.100 |
| H18 | -0.805 | 0.562 | -3.357 |
| H19 | -1.763 | -0.995 | -3.649 |
| H20 | -1.501 | -2.835 | -2.081 |
| H21 | -2.019 | -3.529 | 0.110 |
| H22 | -1.638 | -1.701 | 2.993 |
| H23 | -1.066 | 1.879 | -1.289 |
| H24 | 0.410 | 3.264 | 0.127 |
| H25 | 2.595 | -0.236 | 1.262 |
| H26 | 1.128 | -1.615 | -0.161 |

Bonds of each atom but hydrogen, with their lengths:
C1: C2 1.342, H18 1.081, H19 1.081
C2: C1 1.342, C3 1.472, C8 1.482
C3: C2 1.472, C4 1.341, H20 1.084
C4: C3 1.341, C5 1.477, H21 1.080
C5: C4 1.477, O6 1.205, O7 1.350
O6: C5 1.205
O7: C5 1.350, H22 0.965
C8: C2 1.482, C9 1.394, C17 1.397
C9: C8 1.394, C10 1.388, H23 1.081
C10: C9 1.388, C11 1.389, H24 1.080
C11: C10 1.389, C12 1.498, C16 1.391
C12: C11 1.498, F13 1.336, F14 1.343, F15 1.339
F13: C12 1.336
F14: C12 1.343
F15: C12 1.339
C16: C11 1.391, C17 1.387, H25 1.080
C17: C8 1.397, C16 1.387, H26 1.082

Double bonds: C1=C2, C3=C4, C5=O6
Aromatic bonds: C8:C9, C8:C17, C9:C10, C10:C11, C11:C16, C16:C17

SMILES: C=C(/C=C\C(=O)O)c1ccc(C(F)(F)F)cc1

| atom | x (Å) | y (Å) | z (Å) |
| --- | --- | --- | --- |
| N1 | -0.108 | -1.107 | 3.164 |
| C2 | -1.224 | -0.826 | 3.269 |
| C3 | -2.640 | -0.464 | 3.342 |
| C4 | -3.089 | 0.318 | 2.098 |
| C5 | -2.825 | -0.489 | 0.855 |
| S6 | -3.761 | -1.727 | 0.359 |
| O7 | -1.696 | -0.081 | 0.289 |
| C8 | -1.181 | -0.839 | -0.824 |
| C9 | 0.180 | -0.298 | -1.132 |
| C10 | 0.462 | 0.234 | -2.383 |
| C11 | 1.734 | 0.720 | -2.673 |
| C12 | 2.719 | 0.673 | -1.699 |
| C13 | 4.090 | 1.218 | -1.968 |
| F14 | 5.045 | 0.355 | -1.601 |
| F15 | 4.282 | 1.497 | -3.260 |
| F16 | 4.312 | 2.350 | -1.283 |
| C17 | 2.445 | 0.146 | -0.437 |
| C18 | 1.180 | -0.342 | -0.156 |
| H19 | -2.804 | 0.133 | 4.238 |
| H20 | -3.225 | -1.379 | 3.429 |
| H21 | -4.156 | 0.510 | 2.182 |
| H22 | -2.550 | 1.261 | 2.035 |
| H23 | -1.151 | -1.888 | -0.529 |
| H24 | -1.864 | -0.738 | -1.666 |
| H25 | -0.312 | 0.272 | -3.137 |
| H26 | 1.953 | 1.131 | -3.647 |
| H27 | 3.220 | 0.113 | 0.314 |
| H28 | 0.962 | -0.749 | 0.823 |

Bonds of each atom but hydrogen, with their lengths:
N1: C2 1.156
C2: N1 1.156, C3 1.463
C3: C2 1.463, C4 1.536, H19 1.089, H20 1.090
C4: C3 1.536, C5 1.505, H21 1.087, H22 1.088
C5: C4 1.505, S6 1.629, O7 1.327
S6: C5 1.629
O7: C5 1.327, C8 1.442
C8: O7 1.442, C9 1.497, H23 1.090, H24 1.089
C9: C8 1.497, C10 1.388, C18 1.398
C10: C9 1.388, C11 1.392, H25 1.081
C11: C10 1.392, C12 1.386, H26 1.080
C12: C11 1.386, C13 1.500, C17 1.395
C13: C12 1.500, F14 1.338, F15 1.336, F16 1.342
F14: C13 1.338
F15: C13 1.336
F16: C13 1.342
C17: C12 1.395, C18 1.385, H27 1.080
C18: C9 1.398, C17 1.385, H28 1.082

Double bond: C5=S6
Triple bond: N1#C2
Aromatic bonds: C9:C10, C9:C18, C10:C11, C11:C12, C12:C17, C17:C18

SMILES: N#CCCC(=S)OCc1ccc(C(F)(F)F)cc1

| atom | x (Å) | y (Å) | z (Å) |
| --- | --- | --- | --- |
| C1 | 1.490 | -2.486 | -2.694 |
| C2 | 1.593 | -1.223 | -2.287 |
| C3 | 2.292 | -0.814 | -1.027 |
| C4 | 3.501 | 0.078 | -1.310 |
| C5 | 4.530 | -0.619 | -2.077 |
| N6 | 5.341 | -1.187 | -2.673 |
| O7 | 1.462 | -0.026 | -0.195 |
| C8 | 0.394 | -0.772 | 0.382 |
| C9 | -0.373 | 0.122 | 1.285 |
| C10 | -1.662 | 0.393 | 1.073 |
| N11 | -2.435 | 1.213 | 1.888 |
| C12 | -3.762 | 1.460 | 1.633 |
| C13 | -4.440 | 2.399 | 2.596 |
| O14 | -4.342 | 0.962 | 0.690 |
| H15 | 1.914 | -3.296 | -2.114 |
| H16 | 0.996 | -2.744 | -3.620 |
| H17 | 1.168 | -0.414 | -2.872 |
| H18 | 2.623 | -1.711 | -0.489 |
| H19 | 3.176 | 0.961 | -1.860 |
| H20 | 3.925 | 0.411 | -0.363 |
| H21 | -0.257 | -1.176 | -0.398 |
| H22 | 0.820 | -1.619 | 0.935 |
| H23 | 0.155 | 0.556 | 2.127 |
| H24 | -2.214 | -0.013 | 0.238 |
| H25 | -2.004 | 1.653 | 2.682 |
| H26 | -4.729 | 3.297 | 2.055 |
| H27 | -3.813 | 2.678 | 3.440 |
| H28 | -5.347 | 1.923 | 2.960 |

Bonds of each atom but hydrogen, with their lengths:
C1: C2 1.331, H15 1.083, H16 1.081
C2: C1 1.331, C3 1.498, H17 1.085
C3: C2 1.498, C4 1.529, O7 1.415, H18 1.097
C4: C3 1.529, C5 1.460, H19 1.090, H20 1.090
C5: C4 1.460, N6 1.156
N6: C5 1.156
O7: C3 1.415, C8 1.425
C8: O7 1.425, C9 1.484, H21 1.093, H22 1.098
C9: C8 1.484, C10 1.334, H23 1.084
C10: C9 1.334, N11 1.391, H24 1.080
N11: C10 1.391, C12 1.374, H25 1.005
C12: N11 1.374, C13 1.506, O14 1.214
C13: C12 1.506, H26 1.087, H27 1.088, H28 1.087
O14: C12 1.214

Double bonds: C1=C2, C9=C10, C12=O14
Triple bond: C5#N6

SMILES: C=C[C@@H](CC#N)OC/C=C/NC(C)=O

| atom | x (Å) | y (Å) | z (Å) |
| --- | --- | --- | --- |
| O1 | -3.341 | 1.845 | 0.761 |
| N2 | -2.273 | 1.331 | 1.052 |
| O3 | -1.809 | 1.238 | 2.173 |
| C4 | -1.445 | 0.753 | -0.094 |
| C5 | -0.144 | 1.482 | -0.147 |
| C6 | 1.033 | 0.872 | -0.031 |
| C7 | 1.183 | -0.604 | 0.164 |
| C8 | 2.031 | -1.192 | -0.951 |
| F9 | 3.251 | -0.596 | -0.968 |
| F10 | 2.239 | -2.514 | -0.724 |
| C11 | -0.128 | -1.323 | 0.240 |
| C12 | -1.307 | -0.718 | 0.127 |
| H13 | -2.060 | 0.968 | -0.965 |
| H14 | -0.194 | 2.555 | -0.283 |
| H15 | 1.943 | 1.452 | -0.086 |
| H16 | 1.750 | -0.790 | 1.083 |
| H17 | 1.583 | -1.080 | -1.937 |
| H18 | -0.088 | -2.394 | 0.390 |
| H19 | -2.224 | -1.288 | 0.194 |

Bonds of each atom but hydrogen, with their lengths:
O1: N2 1.220
N2: O1 1.220, O3 1.217, C4 1.527
O3: N2 1.217
C4: N2 1.527, C5 1.492, C12 1.494, H13 1.088
C5: C4 1.492, C6 1.331, H14 1.083
C6: C5 1.331, C7 1.496, H15 1.081
C7: C6 1.496, C8 1.519, C11 1.497, H16 1.096
C8: C7 1.519, F9 1.358, F10 1.357, H17 1.089
F9: C8 1.358
F10: C8 1.357
C11: C7 1.497, C12 1.330, H18 1.082
C12: C4 1.494, C11 1.330, H19 1.082

Double bonds: O1=N2, C5=C6, C11=C12

SMILES: O=[N+]([O-])[C@H]1C=C[C@H](C(F)F)C=C1

| atom | x (Å) | y (Å) | z (Å) |
| --- | --- | --- | --- |
| S1 | 4.475 | 2.273 | -1.319 |
| N2 | 4.069 | 0.748 | -0.688 |
| C3 | 2.894 | 0.588 | -0.188 |
| C4 | 1.823 | 1.570 | -0.118 |
| C5 | 0.643 | 1.381 | 0.497 |
| C6 | 0.195 | 0.160 | 1.242 |
| C7 | -1.013 | -0.475 | 0.591 |
| C8 | -2.218 | -0.595 | 1.276 |
| C9 | -3.324 | -1.184 | 0.671 |
| C10 | -3.232 | -1.661 | -0.631 |
| C11 | -2.032 | -1.543 | -1.325 |
| C12 | -0.932 | -0.950 | -0.719 |
| H13 | 5.695 | 1.893 | -1.707 |
| H14 | 2.710 | -0.407 | 0.203 |
| H15 | 1.993 | 2.517 | -0.615 |
| H16 | -0.085 | 2.182 | 0.449 |
| H17 | 0.999 | -0.571 | 1.320 |
| H18 | -0.067 | 0.449 | 2.262 |
| H19 | -2.292 | -0.226 | 2.292 |
| H20 | -4.253 | -1.269 | 1.215 |
| H21 | -4.089 | -2.119 | -1.103 |
| H22 | -1.954 | -1.909 | -2.338 |
| H23 | -0.003 | -0.851 | -1.266 |

Bonds of each atom but hydrogen, with their lengths:
S1: N2 1.700, H13 1.335
N2: S1 1.700, C3 1.287
C3: N2 1.287, C4 1.455, H14 1.085
C4: C3 1.455, C5 1.344, H15 1.083
C5: C4 1.344, C6 1.499, H16 1.083
C6: C5 1.499, C7 1.512, H17 1.089, H18 1.092
C7: C6 1.512, C8 1.391, C12 1.396
C8: C7 1.391, C9 1.391, H19 1.083
C9: C8 1.391, C10 1.390, H20 1.080
C10: C9 1.390, C11 1.391, H21 1.080
C11: C10 1.391, C12 1.389, H22 1.080
C12: C7 1.396, C11 1.389, H23 1.083

Double bonds: N2=C3, C4=C5
Aromatic bonds: C7:C8, C7:C12, C8:C9, C9:C10, C10:C11, C11:C12

SMILES: S/N=C\C=C/Cc1ccccc1

| atom | x (Å) | y (Å) | z (Å) |
| --- | --- | --- | --- |
| O1 | -0.987 | 1.397 | 3.511 |
| C2 | -0.498 | 2.298 | 2.882 |
| O3 | -0.019 | 3.413 | 3.475 |
| C4 | -0.362 | 2.365 | 1.386 |
| C5 | -0.545 | 1.021 | 0.698 |
| C6 | -0.648 | 1.206 | -0.814 |
| C7 | -0.816 | -0.129 | -1.530 |
| C8 | 0.316 | -1.095 | -1.188 |
| C9 | 0.112 | -2.414 | -1.870 |
| C10 | 1.231 | -3.193 | -2.394 |
| O11 | 0.379 | -2.453 | -3.276 |
| C12 | 0.426 | -1.277 | 0.324 |
| C13 | 0.594 | 0.061 | 1.034 |
| H14 | -0.173 | 3.302 | 4.422 |
| H15 | -1.112 | 3.082 | 1.041 |
| H16 | 0.609 | 2.803 | 1.148 |
| H17 | -1.479 | 0.580 | 1.059 |
| H18 | -1.483 | 1.868 | -1.053 |
| H19 | 0.261 | 1.700 | -1.175 |
| H20 | -1.768 | -0.582 | -1.229 |
| H21 | -0.858 | 0.014 | -2.610 |
| H22 | 1.256 | -0.674 | -1.562 |
| H23 | -0.789 | -2.953 | -1.588 |
| H24 | 1.152 | -4.269 | -2.480 |
| H25 | 2.234 | -2.795 | -2.296 |
| H26 | 1.262 | -1.938 | 0.560 |
| H27 | -0.481 | -1.767 | 0.692 |
| H28 | 1.539 | 0.518 | 0.720 |
| H29 | 0.648 | -0.090 | 2.112 |

Bonds of each atom but hydrogen, with their lengths:
O1: C2 1.203
C2: O1 1.203, O3 1.351, C4 1.504
O3: C2 1.351, H14 0.966
C4: C2 1.504, C5 1.521, H15 1.093, H16 1.091
C5: C4 1.521, C6 1.527, C13 1.527, H17 1.094
C6: C5 1.527, C7 1.524, H18 1.092, H19 1.096
C7: C6 1.524, C8 1.527, H20 1.096, H21 1.090
C8: C7 1.527, C9 1.499, C12 1.527, H22 1.096
C9: C8 1.499, C10 1.461, O11 1.432, H23 1.087
C10: C9 1.461, O11 1.432, H24 1.082, H25 1.084
O11: C9 1.432, C10 1.432
C12: C8 1.527, C13 1.524, H26 1.092, H27 1.095
C13: C5 1.527, C12 1.524, H28 1.096, H29 1.090

Double bond: O1=C2

SMILES: O=C(O)C[C@H]1CC[C@H]([C@@H]2CO2)CC1